**Cube of single atoms of S, S19, calculated**

Start (Å):
S (-0.01, -0.04, 0.04); S (2.28, 0.04, -0.03); S (4.47, 0.02, -0.03); S (4.77, 2.02, 0.03); S (4.69, 4.22, 0.03); S (2.94, 4.77, 0.02); S (0.74, 4.79, -0.02); S (0.07, 3.21, 0.08); S (-0.03, -0.11, 3.49); S (3.29, -0.11, 4.78); S (4.65, 0.70, 4.73); S (4.85, 3.06, 4.83); S (4.33, 4.82, 4.74); S (2.04, 4.80, 4.79); S (0.05, 4.48, 4.75); S (-0.09, 2.17, 4.72); S (4.74, -0.06, 2.40); S (4.86, 4.76, 2.41); S (0.02, 4.81, 2.43)

Relaxed: S9, S4 and 2 S3
Energy released: 2029 kJ/mol, ±2%

Heated to 2200 K, 1.5 ps at each temperature: S9, 2 S3 and 2 S2

* * *

**Spider of single atoms of O, O39**

Start (Å):
O 1.38 -0.05 0.01
O 0.94 1.10 0.08
O -0.35 1.23 0.02
O -1.06 0.55 0.08
O -1.11 -0.64 0.01
O -0.37 -1.34 -0.03
O 0.88 -1.10 0.09
O 2.41 1.06 0.63
O 3.42 1.57 1.12
O 4.18 1.72 0.12
O 5.01 2.07 -0.84
O 0.97 2.49 0.66
O 1.41 3.44 1.05
O 1.71 4.20 0.14
O 2.11 5.03 -0.97
O -0.97 2.45 0.65
O -1.41 3.41 1.05
O -1.74 4.19 0.10
O -2.20 5.02 -1.01
O -2.31 1.04 0.69
O -3.44 1.47 1.00
O -4.30 1.69 -0.02
O -5.01 2.09 -0.94
O -2.35 -0.99 0.69
O -3.44 -1.34 1.08
O -4.14 -1.71 0.10
O -5.06 -2.14 -0.91
O -1.08 -2.46 0.63
O -1.34 -3.44 1.03
O -1.72 -4.25 0.11
O -2.04 -5.04 -0.89
O 0.92 -2.44 0.54
O 1.56 -3.47 1.03
O 1.75 -4.09 0.03
O 2.20 -5.11 -0.81
O 2.44 -0.99 0.58
O 3.50 -1.33 1.08
O 4.09 -1.68 0.04
O 5.08 -2.04 -0.99

Relaxed: O3 and 18 O2
Energy released: 12187 kJ/mol, ±2%

Relaxed positions (Å):
O 1.41 1.19 -2.52
O 0.20 1.04 -2.18
O -0.59 2.01 -2.39
O -1.17 0.32 0.63
O -1.87 -0.28 -0.15
O 0.59 -2.04 -1.23
O 1.27 -1.44 -0.44
O 1.34 0.66 2.02
O 2.07 1.24 2.79
O 3.72 1.37 -0.12
O 4.04 2.07 -1.05
O 1.02 3.02 -0.03
O 1.56 3.69 0.82
O 2.38 5.16 -1.80
O 2.31 5.51 -2.95
O -2.39 3.19 0.35
O -1.77 3.73 1.23
O -0.86 5.26 -1.46
O -0.97 5.54 -2.62
O -2.59 1.42 3.15
O -3.70 1.51 3.62
O -4.70 0.83 0.56
O -4.67 1.04 -0.62
O -3.43 -1.56 2.41
O -4.60 -1.49 2.67
O -4.27 -2.41 -0.46
O -4.17 -1.99 -1.58
O -0.25 -1.92 2.50
O -0.66 -2.75 3.27
O -1.57 -4.79 0.86
O -1.52 -3.75 0.25
O 1.83 -3.95 1.27
O 1.41 -4.82 1.99
O 0.87 -5.43 -1.27
O 1.01 -6.47 -0.68
O 3.64 -1.56 1.50
O 4.54 -0.97 2.05
O 5.29 -1.30 -1.22
O 5.75 -0.67 -2.15

* * *

**Spider of single atoms of Si, Si39**

Start (Å):
Si 2.63 0.07 -0.12
Si 1.53 2.00 0.02
Si -0.57 2.27 0.03
Si -1.98 0.90 0.11
Si -2.01 -0.94 -0.01
Si -0.67 -2.25 0.06
Si 1.41 -1.79 0.01
Si 4.31 1.86 1.02
Si 6.17 2.55 1.96
Si 7.57 3.12 0.07
Si 8.91 3.86 -1.62
Si 1.79 4.34 1.14
Si 2.49 6.13 1.86
Si 3.05 7.51 0.06
Si 3.57 8.96 -1.56
Si -1.84 4.34 1.10
Si -2.55 6.19 1.83
Si -3.19 7.55 0.09
Si -3.80 8.97 -1.55
Si -4.32 1.80 1.08
Si -6.22 2.49 1.98
Si -7.68 3.12 0.06
Si -8.99 3.53 -1.57
Si -4.26 -1.81 1.14
Si -6.29 -2.51 1.97
Si -7.54 -3.14 0.16
Si -8.90 -3.76 -1.70
Si -1.69 -4.27 1.00
Si -2.45 -6.20 1.97
Si -3.09 -7.61 0.19
Si -3.57 -9.12 -1.57
Si 1.84 -4.30 1.20
Si 2.56 -6.13 1.90
Si 3.18 -7.49 0.24
Si 3.78 -9.00 -1.48
Si 4.34 -1.79 1.16
Si 6.13 -2.56 1.84
Si 7.69 -3.15 0.14
Si 9.02 -3.74 -1.63

Relaxed: Si39
Energy released: 52.4 eV, ±2%

Relaxed positions (Å):
Si (1.93, -0.56, -1.90); Si (0.64, 1.39, -1.47); Si (-1.07, 1.63, -3.17); Si (-2.90, 0.76, -1.89); Si (-3.61, -1.53, -2.35); Si (-1.93, -1.16, -0.66); Si (0.42, -1.35, -0.24); Si (3.33, -0.07, -0.08); Si (3.81, 2.06, 2.75); Si (4.46, 1.89, 0.49); Si (6.00, 3.06, -0.74); Si (1.70, 3.53, -1.22); Si (2.62, 3.51, 1.37); Si (3.86, 4.16, -0.50); Si (5.79, 5.25, -1.16); Si (-0.30, 1.69, 0.66); Si (0.40, 3.91, 0.92); Si (0.17, 5.38, -0.97); Si (-0.75, 3.51, -1.97); Si (-2.52, 1.07, 0.50); Si (-3.04, -1.03, 1.45); Si (-5.17, 0.22, 1.16); Si (-4.49, 2.04, -0.45); Si (-4.59, -2.05, -0.12); Si (-6.39, -3.40, 0.43); Si (-6.91, -1.21, 0.27); Si (-5.44, -0.07, -1.39); Si (-1.17, -1.53, 2.76); Si (-0.41, -3.13, 4.14); Si (-1.18, -4.29, 2.14); Si (-0.29, -3.79, 0.04); Si (0.43, -0.17, 1.80); Si (1.69, -2.81, 2.96); Si (1.11, -4.96, 1.76); Si (1.63, -5.13, -0.55); Si (2.68, -0.06, 2.43); Si (3.78, -1.84, 3.61); Si (4.01, -1.84, 1.22); Si (2.04, -3.03, 0.56)

* * *

**Spring of single atoms of O, O25**

Start (Å):
O (2.03, -0.01, -0.00); O (1.56, 1.17, 0.30); O (0.56, 1.90, 0.51); O (-0.77, 1.88, 0.76); O (-1.69, 1.20, 1.20); O (-1.94, -0.11, 1.26); O (-1.46, -1.32, 1.56); O (-0.31, -2.03, 1.91); O (0.93, -1.73, 2.16); O (1.79, -0.88, 2.54); O (2.05, 0.36, 2.77); O (1.38, 1.35, 3.01); O (0.17, 1.97, 3.31); O (-1.19, 1.75, 3.52); O (-1.93, 0.70, 3.79); O (-1.96, -0.61, 4.07); O (-1.19, -1.59, 4.34); O (0.04, -2.04, 4.62); O (1.23, -1.64, 4.83); O (1.87, -0.62, 5.31); O (1.85, 0.75, 5.43); O (1.16, 1.62, 5.64); O (-0.20, 1.92, 6.02); O (-1.34, 1.51, 6.21); O (-1.98, 0.56, 6.53)

Relaxed: 5 O3 and 5 O2 (oxygen)
Energy released: 4393 kJ/mol, ±2%

Relaxed positions (Å):
O (1.20, -0.97, -0.89); O (1.51, 0.04, -0.32); O (-0.20, 2.73, 0.43); O (-0.85, 2.33, -0.51); O (-3.04, 1.05, 1.44); O (-2.60, -0.04, 0.95); O (-1.35, -0.27, 1.09); O (0.34, -2.88, 1.92); O (1.03, -1.94, 2.21); O (3.54, -0.20, 3.03); O (3.17, 0.84, 2.40); O (1.95, 1.19, 2.54); O (-0.74, 1.87, 3.52); O (-1.59, 2.81, 3.61); O (-2.75, 2.50, 4.01); O (-2.36, -1.03, 3.96); O (-1.24, -1.23, 4.38); O (1.25, -2.72, 5.35); O (2.40, -2.26, 5.05); O (3.00, -1.59, 5.94); O (2.55, 1.42, 5.53); O (1.67, 2.22, 5.70); O (-1.22, 1.36, 6.44); O (-2.42, 0.99, 6.64); O (-2.59, -0.16, 7.17)

Heated to 2200 K, 1.5 ps at each temperature: 3 O3, 7 O2 and 2 O